Conformers, calculated (isolated molecules, atoms numbered as in the SMILES, hydrogens last, ±0.4 kJ/mol):

C[C@@H](N(C#N)C1CC1)[C@@]1(NC[C@@H]2C[C@@H]2Br)CC[C@H](N(C)O)C1

{"conformer": "1", "shape": "C1-C2-N3-C4 52°; C2-N3-C6-C7 -80°; C1-C2-C9-N10 56°; C2-C9-N10-C11 169°; C9-N10-C11-C12 -179°", "energy_above_the_lowest_kj_per_mol": 0.0}
{"conformer": "2", "shape": "C1-C2-N3-C4 57°; C2-N3-C6-C7 139°; C1-C2-C9-N10 180°; C2-C9-N10-C11 177°; C9-N10-C11-C12 174°", "energy_above_the_lowest_kj_per_mol": 7.5}
{"conformer": "3", "shape": "C1-C2-N3-C4 29°; C2-N3-C6-C7 61°; C1-C2-C9-N10 -39°; C2-C9-N10-C11 -77°; C9-N10-C11-C12 -172°", "energy_above_the_lowest_kj_per_mol": 7.9}
{"conformer": "4", "shape": "C1-C2-N3-C4 78°; C2-N3-C6-C7 -75°; C1-C2-C9-N10 -167°; C2-C9-N10-C11 -44°; C9-N10-C11-C12 -155°; hydrogen bond O21-H···N10 1.88 Å", "energy_above_the_lowest_kj_per_mol": 8.6}
{"conformer": "5", "shape": "C1-C2-N3-C4 -137°; C2-N3-C6-C7 -159°; C1-C2-C9-N10 56°; C2-C9-N10-C11 59°; C9-N10-C11-C12 166°; hydrogen bond O21-H···N10 2.15 Å", "energy_above_the_lowest_kj_per_mol": 8.9}

C[C@@H](N(C#N)C1CC1)[C@@]1(NC[C@H]2C[C@H]2Br)CC[C@@H](N(C)O)C1

{"conformer": "1", "shape": "C1-C2-N3-C4 58°; C2-N3-C6-C7 -77°; C1-C2-C9-N10 -47°; C2-C9-N10-C11 -179°; C9-N10-C11-C12 166°", "energy_above_the_lowest_kj_per_mol": 0.0}
{"conformer": "2", "shape": "C1-C2-N3-C4 38°; C2-N3-C6-C7 -158°; C1-C2-C9-N10 49°; C2-C9-N10-C11 69°; C9-N10-C11-C12 175°", "energy_above_the_lowest_kj_per_mol": 0.4}
{"conformer": "3", "shape": "C1-C2-N3-C4 58°; C2-N3-C6-C7 -144°; C1-C2-C9-N10 -46°; C2-C9-N10-C11 -178°; C9-N10-C11-C12 167°", "energy_above_the_lowest_kj_per_mol": 3.4}
{"conformer": "4", "shape": "C1-C2-N3-C4 66°; C2-N3-C6-C7 -77°; C1-C2-C9-N10 -45°; C2-C9-N10-C11 179°; C9-N10-C11-C12 159°", "energy_above_the_lowest_kj_per_mol": 5.9}
{"conformer": "5", "shape": "C1-C2-N3-C4 48°; C2-N3-C6-C7 -154°; C1-C2-C9-N10 175°; C2-C9-N10-C11 -68°; C9-N10-C11-C12 172°", "energy_above_the_lowest_kj_per_mol": 9.3}

C[C@@H](N(C)C)[C@@]12CCOC[C@@H]1[C@@H](N)CCN2

{"conformer": "1", "shape": "C1-C2-N3-C4 31°; C1-C2-C6-C7 -67°; C11-C12-N13-H35 -176°; C2 on C6 equatorial; N16 on C6 axial; C12 on C11 equatorial; C2 on C6 axial; C7 on C6 equatorial; C10 on C11 axial; N13 on C12 axial", "energy_above_the_lowest_kj_per_mol": 0.0}
{"conformer": "2", "shape": "C1-C2-N3-C4 31°; C1-C2-C6-C7 -72°; C11-C12-N13-H35 83°; C2 on C6 equatorial; N16 on C6 axial; C12 on C11 equatorial; C2 on C6 axial; C7 on C6 equatorial; C10 on C11 axial; N13 on C12 axial", "energy_above_the_lowest_kj_per_mol": 7.1}
{"conformer": "3", "shape": "C1-C2-N3-C4 35°; C1-C2-C6-C7 50°; C11-C12-N13-H35 -65°", "energy_above_the_lowest_kj_per_mol": 14.8}
{"conformer": "4", "shape": "C1-C2-N3-C4 -81°; C1-C2-C6-C7 66°; C11-C12-N13-H35 -54°", "energy_above_the_lowest_kj_per_mol": 21.6}
{"conformer": "5", "shape": "C1-C2-N3-C4 -86°; C1-C2-C6-C7 63°; C11-C12-N13-H35 57°", "energy_above_the_lowest_kj_per_mol": 27.5}

C[C@@H](N(C)C)[C@@]12CCOC[C@H]1[C@@H](N)CCN2

{"conformer": "1", "shape": "C1-C2-N3-C4 38°; C1-C2-C6-C7 41°; C11-C12-N13-H35 -67°; C2 on C6 axial; N16 on C6 equatorial; C12 on C11 equatorial; C2 on C6 axial; C7 on C6 equatorial; C10 on C11 equatorial; N13 on C12 axial; hydrogen bond N13-H···N3 2.00 Å", "energy_above_the_lowest_kj_per_mol": 0.0}
{"conformer": "2", "shape": "C1-C2-N3-C4 -78°; C1-C2-C6-C7 -45°; C11-C12-N13-H35 -64°", "energy_above_the_lowest_kj_per_mol": 12.4}
{"conformer": "3", "shape": "C1-C2-N3-C4 39°; C1-C2-C6-C7 64°; C11-C12-N13-H35 -69°; hydrogen bond N13-H···N3 2.10 Å", "energy_above_the_lowest_kj_per_mol": 20.1}
{"conformer": "4", "shape": "C1-C2-N3-C4 62°; C1-C2-C6-C7 -34°; C11-C12-N13-H35 -177°; C2 on C6 axial; N16 on C6 equatorial; C12 on C11 equatorial; C2 on C6 axial; C7 on C6 equatorial; C10 on C11 equatorial; N13 on C12 axial", "energy_above_the_lowest_kj_per_mol": 21.1}
{"conformer": "5", "shape": "C1-C2-N3-C4 -64°; C1-C2-C6-C7 -36°; C11-C12-N13-H35 -64°", "energy_above_the_lowest_kj_per_mol": 27.0}

C[C@@H](N(C)C)[C@@]12CCOC[C@H]1[C@H](N)CCN2

{"conformer": "1", "shape": "C1-C2-N3-C4 -93°; C1-C2-C6-C7 42°; C11-C12-N13-H35 -63°; C2 on C6 axial; N16 on C6 equatorial; C12 on C11 equatorial; C2 on C6 axial; C7 on C6 equatorial; C10 on C11 equatorial; N13 on C12 equatorial", "energy_above_the_lowest_kj_per_mol": 0.0}
{"conformer": "2", "shape": "C1-C2-N3-C4 32°; C1-C2-C6-C7 42°; C11-C12-N13-H35 66°; C2 on C6 axial; N16 on C6 equatorial; C12 on C11 equatorial; C2 on C6 axial; C7 on C6 equatorial; C10 on C11 equatorial; N13 on C12 equatorial", "energy_above_the_lowest_kj_per_mol": 2.7}
{"conformer": "3", "shape": "C1-C2-N3-C4 30°; C1-C2-C6-C7 87°; C11-C12-N13-H35 64°", "energy_above_the_lowest_kj_per_mol": 19.0}
{"conformer": "4", "shape": "C1-C2-N3-C4 -66°; C1-C2-C6-C7 -33°; C11-C12-N13-H35 64°; C2 on C6 axial; N16 on C6 equatorial; C12 on C11 equatorial; C2 on C6 axial; C7 on C6 equatorial; C10 on C11 equatorial; N13 on C12 equatorial", "energy_above_the_lowest_kj_per_mol": 20.6}
{"conformer": "5", "shape": "C1-C2-N3-C4 66°; C1-C2-C6-C7 -36°; C11-C12-N13-H35 -66°", "energy_above_the_lowest_kj_per_mol": 22.6}

C[C@@H](N(C)[C@@]1(NCCN)NCCCO1)[P@](C)CCCO

{"conformer": "1", "shape": "C1-C2-N3-C4 34°; C2-N3-C5-N6 178°; N3-C5-N6-C7 56°; C5-N6-C7-C8 104°; N6-C7-C8-N9 57°; N3 on C5 equatorial; N6 on C5 axial", "energy_above_the_lowest_kj_per_mol": 0.0}
{"conformer": "2", "shape": "C1-C2-N3-C4 34°; C2-N3-C5-N6 60°; N3-C5-N6-C7 -168°; C5-N6-C7-C8 98°; N6-C7-C8-N9 178°; N3 on C5 axial; N6 on C5 equatorial", "energy_above_the_lowest_kj_per_mol": 6.6}
{"conformer": "3", "shape": "C1-C2-N3-C4 56°; C2-N3-C5-N6 68°; N3-C5-N6-C7 178°; C5-N6-C7-C8 168°; N6-C7-C8-N9 179°; N3 on C5 axial; N6 on C5 equatorial", "energy_above_the_lowest_kj_per_mol": 7.0}
{"conformer": "4", "shape": "C1-C2-N3-C4 55°; C2-N3-C5-N6 -163°; N3-C5-N6-C7 48°; C5-N6-C7-C8 164°; N6-C7-C8-N9 57°", "energy_above_the_lowest_kj_per_mol": 17.1}
{"conformer": "5", "shape": "C1-C2-N3-C4 43°; C2-N3-C5-N6 -175°; N3-C5-N6-C7 -97°; C5-N6-C7-C8 -100°; N6-C7-C8-N9 -62°", "energy_above_the_lowest_kj_per_mol": 19.9}